Bond dissociation enthalpies (computed, gas phase, 298.15 K, ±0.6 kcal/mol)

NCC(CS)c1ccc(Cl)cc1

bond	radicals formed	bond dissociation enthalpy (kcal/mol)
C-C	[CH2]N + SC[CH]c1ccc(Cl)cc1	69.5
C-C	NC[CH]c1ccc(Cl)cc1 + [CH2]S	72.3
C-S	[CH2]C(CN)c1ccc(Cl)cc1 + sulfanyl radical ([SH])	74.6
C-N	amino radical ([NH2]) + [CH2]C(CS)c1ccc(Cl)cc1	85.7
S-H	NCC(C[S])c1ccc(Cl)cc1 + hydrogen atom ([H])	86.7
C-H	NC[C](CS)c1ccc(Cl)cc1 + hydrogen atom ([H])	87.0
C-H	N[CH]C(CS)c1ccc(Cl)cc1 + hydrogen atom ([H])	91.5
C-H	NCC([CH]S)c1ccc(Cl)cc1 + hydrogen atom ([H])	93.5
C-Cl	NCC(CS)c1cc[c]cc1 + chlorine atom ([Cl])	96.6
N-H	[NH]CC(CS)c1ccc(Cl)cc1 + hydrogen atom ([H])	99.4
C-C	NC[CH]CS + Clc1cc[c]cc1	101.2
C-H	NCC(CS)c1[c]cc(Cl)cc1 + hydrogen atom ([H])	112.4
C-H	NCC(CS)c1c[c]c(Cl)cc1 + hydrogen atom ([H])	114.0

COS(=O)(=O)c1cccc(C(N)=O)c1

bond	radicals formed	bond dissociation enthalpy (kcal/mol)
O-S	methoxy radical (C[O]) + NC(=O)c1cccc([S](=O)=O)c1	80.6
C-O	methyl radical ([CH3]) + NC(=O)c1cccc(S([O])(=O)=O)c1	87.4
C-S	CO[S](=O)=O + NC(=O)c1c[c]ccc1	88.9
C-N	COS(=O)(=O)c1cccc([C]=O)c1 + amino radical ([NH2])	99.7
C-H	[CH2]OS(=O)(=O)c1cccc(C(N)=O)c1 + hydrogen atom ([H])	100.7
C-C	COS(=O)(=O)c1c[c]ccc1 + N[C]=O	101.0
N-H	COS(=O)(=O)c1cccc(C([NH])=O)c1 + hydrogen atom ([H])	111.4
C-H	COS(=O)(=O)c1cc[c]c(C(N)=O)c1 + hydrogen atom ([H])	112.6
C-H	COS(=O)(=O)c1[c]c(C(N)=O)ccc1 + hydrogen atom ([H])	113.0
C-H	COS(=O)(=O)c1c[c]cc(C(N)=O)c1 + hydrogen atom ([H])	113.5
C-H	COS(=O)(=O)c1[c]ccc(C(N)=O)c1 + hydrogen atom ([H])	115.0

Cn1nc(CC(O)C(F)F)nc1C(F)F

bond	radicals formed	bond dissociation enthalpy (kcal/mol)
C-C	[CH2]c1nc(C(F)F)n(C)n1 + O[CH]C(F)F	81.1
C-C	Cn1nc(C[CH]O)nc1C(F)F + F[CH]F	90.8
C-H	Cn1nc([CH]C(O)C(F)F)nc1C(F)F + hydrogen atom ([H])	92.5
C-H	Cn1nc(C[C](O)C(F)F)nc1C(F)F + hydrogen atom ([H])	93.7
C-N	methyl radical ([CH3]) + OC(CC1=N[N]C(C(F)F)=N1)C(F)F	96.1
C-H	[CH2]n1nc(CC(O)C(F)F)nc1C(F)F + hydrogen atom ([H])	96.4
C-H	Cn1nc(CC(O)C(F)F)nc1[C](F)F + hydrogen atom ([H])	98.3
C-O	Cn1nc(C[CH]C(F)F)nc1C(F)F + hydroxyl radical ([OH])	98.5
C-H	Cn1nc(CC(O)[C](F)F)nc1C(F)F + hydrogen atom ([H])	102.9
C-F	Cn1nc(CC(O)C(F)F)nc1[CH]F + fluorine atom ([F])	109.5
O-H	Cn1nc(CC([O])C(F)F)nc1C(F)F + hydrogen atom ([H])	110.3
C-C	Cn1[c]nc(CC(O)C(F)F)n1 + F[CH]F	110.4
C-C	Cn1n[c]nc1C(F)F + [CH2]C(O)C(F)F	114.2
C-F	Cn1nc(CC(O)[CH]F)nc1C(F)F + fluorine atom ([F])	121.6

NC(=O)CNS(=O)(=O)c1cccc(C(F)(F)F)c1

bond	radicals formed	bond dissociation enthalpy (kcal/mol)
N-S	[NH]CC(N)=O + O=[S](=O)c1cccc(C(F)(F)F)c1	74.4
C-C	N[C]=O + [CH2]NS(=O)(=O)c1cccc(C(F)(F)F)c1	84.3
C-S	NC(=O)CN[S](=O)=O + FC(F)(F)c1c[c]ccc1	85.7
C-N	[CH2]C(N)=O + [NH]S(=O)(=O)c1cccc(C(F)(F)F)c1	88.2
C-H	NC(=O)[CH]NS(=O)(=O)c1cccc(C(F)(F)F)c1 + hydrogen atom ([H])	93.3
C-N	amino radical ([NH2]) + O=[C]CNS(=O)(=O)c1cccc(C(F)(F)F)c1	101.7
N-H	NC(=O)C[N]S(=O)(=O)c1cccc(C(F)(F)F)c1 + hydrogen atom ([H])	103.4
C-C	NC(=O)CNS(=O)(=O)c1c[c]ccc1 + F[C](F)F	110.5
N-H	[NH]C(=O)CNS(=O)(=O)c1cccc(C(F)(F)F)c1 + hydrogen atom ([H])	113.2
C-H	NC(=O)CNS(=O)(=O)c1c[c]cc(C(F)(F)F)c1 + hydrogen atom ([H])	113.9
C-H	NC(=O)CNS(=O)(=O)c1cc[c]c(C(F)(F)F)c1 + hydrogen atom ([H])	114.6
C-H	NC(=O)CNS(=O)(=O)c1[c]c(C(F)(F)F)ccc1 + hydrogen atom ([H])	115.2
C-H	NC(=O)CNS(=O)(=O)c1[c]ccc(C(F)(F)F)c1 + hydrogen atom ([H])	115.2
C-F	NC(=O)CNS(=O)(=O)c1cccc([C](F)F)c1 + fluorine atom ([F])	120.1

NCc1cccc(S(=O)(=O)NCC(F)(F)F)c1

bond	radicals formed	bond dissociation enthalpy (kcal/mol)
N-S	NCc1cccc([S](=O)=O)c1 + [NH]CC(F)(F)F	73.3
C-N	amino radical ([NH2]) + [CH2]c1cccc(S(=O)(=O)NCC(F)(F)F)c1	73.7
C-H	N[CH]c1cccc(S(=O)(=O)NCC(F)(F)F)c1 + hydrogen atom ([H])	79.6
C-S	NCc1c[c]ccc1 + O=[S](=O)NCC(F)(F)F	85.5
C-N	[NH]S(=O)(=O)c1cccc(CN)c1 + [CH2]C(F)(F)F	89.6
C-C	[CH2]NS(=O)(=O)c1cccc(CN)c1 + F[C](F)F	93.2
C-H	NCc1cccc(S(=O)(=O)N[CH]C(F)(F)F)c1 + hydrogen atom ([H])	95.2
C-C	[CH2]N + O=S(=O)(NCC(F)(F)F)c1c[c]ccc1	96.2
N-H	[NH]Cc1cccc(S(=O)(=O)NCC(F)(F)F)c1 + hydrogen atom ([H])	100.0
N-H	NCc1cccc(S(=O)(=O)[N]CC(F)(F)F)c1 + hydrogen atom ([H])	102.1
C-H	NCc1[c]ccc(S(=O)(=O)NCC(F)(F)F)c1 + hydrogen atom ([H])	112.7
C-H	NCc1c[c]cc(S(=O)(=O)NCC(F)(F)F)c1 + hydrogen atom ([H])	113.0
C-H	NCc1[c]c(S(=O)(=O)NCC(F)(F)F)ccc1 + hydrogen atom ([H])	114.0
C-H	NCc1cc[c]c(S(=O)(=O)NCC(F)(F)F)c1 + hydrogen atom ([H])	114.9
C-F	NCc1cccc(S(=O)(=O)NC[C](F)F)c1 + fluorine atom ([F])	126.5